Enthalpies of isomers of C15H21N5O2S (calculated, gas phase, 298.15 K, ±4 kJ/mol)

isomer: relative enthalpy (kJ/mol)
- CCc1nccc(NS(=O)(=O)c2ccc(N(C)C)cc2NC)n1: 0.0
- CC(=O)[C@H]1CCS[C@H](/N=C\c2nnc3c(n2)CCC[C@@H]3CO)N1: 133.8
- CN(CCc1cncnc1S)c1cccc(N(N)CCO)c1O: 143.4